Computed conformers (isolated molecules, atoms numbered as in the SMILES, hydrogens last, from a machine-learned potential, ±0.004 eV)

C=C[C@H](NC(C)=O)OC(=O)C[S@@](C)=O

conformer: shape | ΔE (eV)
1: C1-C2-C3-N4 114°; C2-C3-N4-C5 161°; C3-N4-C5-C6 172°; C2-C3-O8-C9 -88°; C3-O8-C9-O10 1° | 0.000
2: C1-C2-C3-N4 123°; C2-C3-N4-C5 161°; C3-N4-C5-C6 -15°; C2-C3-O8-C9 -101°; C3-O8-C9-O10 0° | 0.006
3: C1-C2-C3-N4 -122°; C2-C3-N4-C5 160°; C3-N4-C5-C6 175°; C2-C3-O8-C9 -80°; C3-O8-C9-O10 -5° | 0.012
4: C1-C2-C3-N4 -16°; C2-C3-N4-C5 163°; C3-N4-C5-C6 -21°; C2-C3-O8-C9 -86°; C3-O8-C9-O10 8° | 0.026
5: C1-C2-C3-N4 -21°; C2-C3-N4-C5 158°; C3-N4-C5-C6 172°; C2-C3-O8-C9 -82°; C3-O8-C9-O10 1° | 0.066

CCN(C(=O)O)N(C)C

1: C1-C2-N3-C4 -76°; C2-N3-C4-O5 0°; N3-C4-O6-H15 0°; C2-N3-N7-C8 -60° | 0.000
2: C1-C2-N3-C4 106°; C2-N3-C4-O5 179°; N3-C4-O6-H15 179°; C2-N3-N7-C8 118° | 0.008
3: C1-C2-N3-C4 -136°; C2-N3-C4-O5 17°; N3-C4-O6-H15 5°; C2-N3-N7-C8 -86° | 0.082
4: C1-C2-N3-C4 -80°; C2-N3-C4-O5 -177°; N3-C4-O6-H15 -180°; C2-N3-N7-C8 68° | 0.181

NC[C@H]1CCC[C@H](CC(=O)[C@H]2CCCCc3ccccc32)C1

1: H23-N1-C2-C3 -176°; N1-C2-C3-C4 63°; C6-C7-C8-C9 170°; C7-C8-C9-O10 -38°; C8-C9-C11-C12 166°; C2 on C3 equatorial; C8 on C7 axial | 0.000
2: H23-N1-C2-C3 67°; N1-C2-C3-C4 64°; C6-C7-C8-C9 166°; C7-C8-C9-O10 -9°; C8-C9-C11-C12 -163°; C2 on C3 axial; C8 on C7 equatorial | 0.083
3: H23-N1-C2-C3 172°; N1-C2-C3-C4 171°; C6-C7-C8-C9 167°; C7-C8-C9-O10 -49°; C8-C9-C11-C12 166°; C2 on C3 axial; C8 on C7 equatorial | 0.102
4: H23-N1-C2-C3 -70°; N1-C2-C3-C4 172°; C6-C7-C8-C9 71°; C7-C8-C9-O10 9°; C8-C9-C11-C12 58°; C2 on C3 equatorial; C8 on C7 axial | 0.154
5: H23-N1-C2-C3 170°; N1-C2-C3-C4 61°; C6-C7-C8-C9 -66°; C7-C8-C9-O10 5°; C8-C9-C11-C12 -166°; C2 on C3 axial; C8 on C7 equatorial | 0.187

NC[C@H]1CCC[C@H](CC(=O)[C@@H]2CCCCc3ccccc32)C1

1: H23-N1-C2-C3 -57°; N1-C2-C3-C4 174°; C6-C7-C8-C9 168°; C7-C8-C9-O10 -14°; C8-C9-C11-C12 170°; C2 on C3 equatorial; C8 on C7 axial | 0.000
2: H23-N1-C2-C3 70°; N1-C2-C3-C4 63°; C6-C7-C8-C9 176°; C7-C8-C9-O10 -65°; C8-C9-C11-C12 -166°; C2 on C3 equatorial; C8 on C7 axial | 0.004
3: H23-N1-C2-C3 -176°; N1-C2-C3-C4 64°; C6-C7-C8-C9 69°; C7-C8-C9-O10 14°; C8-C9-C11-C12 -155°; C2 on C3 axial; C8 on C7 equatorial | 0.015
4: H23-N1-C2-C3 62°; N1-C2-C3-C4 169°; C6-C7-C8-C9 167°; C7-C8-C9-O10 78°; C8-C9-C11-C12 -171°; C2 on C3 equatorial; C8 on C7 axial | 0.019
5: H23-N1-C2-C3 70°; N1-C2-C3-C4 64°; C6-C7-C8-C9 63°; C7-C8-C9-O10 -98°; C8-C9-C11-C12 -160°; C2 on C3 equatorial; C8 on C7 axial | 0.036

NC[C@H]1CCC[C@@H](CC(=O)[C@@H]2CCCCc3ccccc32)C1

1: H23-N1-C2-C3 171°; N1-C2-C3-C4 63°; C6-C7-C8-C9 -169°; C7-C8-C9-O10 14°; C8-C9-C11-C12 -158°; C2 on C3 equatorial; C8 on C7 equatorial | 0.000
2: H23-N1-C2-C3 174°; N1-C2-C3-C4 173°; C6-C7-C8-C9 -73°; C7-C8-C9-O10 0°; C8-C9-C11-C12 -157°; C2 on C3 equatorial; C8 on C7 equatorial | 0.027
3: H23-N1-C2-C3 75°; N1-C2-C3-C4 -62°; C6-C7-C8-C9 -73°; C7-C8-C9-O10 -4°; C8-C9-C11-C12 -158°; C2 on C3 equatorial; C8 on C7 equatorial | 0.048
4: H23-N1-C2-C3 167°; N1-C2-C3-C4 -64°; C6-C7-C8-C9 -72°; C7-C8-C9-O10 -2°; C8-C9-C11-C12 -155°; C2 on C3 equatorial; C8 on C7 equatorial | 0.053
5: H23-N1-C2-C3 73°; N1-C2-C3-C4 175°; C6-C7-C8-C9 60°; C7-C8-C9-O10 12°; C8-C9-C11-C12 -157°; C2 on C3 equatorial; C8 on C7 equatorial | 0.060

CC(=O)N/C=C/[C@H](C=O)c1ccc(C)cc1

1: C1-C2-N4-C5 -178°; C2-N4-C5-C6 178°; C5-C6-C7-C8 137°; C6-C7-C8-O9 0°; C6-C7-C10-C11 71° | 0.000
2: C1-C2-N4-C5 -179°; C2-N4-C5-C6 179°; C5-C6-C7-C8 -124°; C6-C7-C8-O9 -11°; C6-C7-C10-C11 -107° | 0.015
3: C1-C2-N4-C5 177°; C2-N4-C5-C6 -179°; C5-C6-C7-C8 -125°; C6-C7-C8-O9 -10°; C6-C7-C10-C11 -109° | 0.015
4: C1-C2-N4-C5 177°; C2-N4-C5-C6 -179°; C5-C6-C7-C8 -124°; C6-C7-C8-O9 -10°; C6-C7-C10-C11 -107° | 0.017
5: C1-C2-N4-C5 -179°; C2-N4-C5-C6 -179°; C5-C6-C7-C8 -18°; C6-C7-C8-O9 120°; C6-C7-C10-C11 -143° | 0.055